## Conformers (computed, isolated molecules, atoms numbered as in the SMILES, hydrogens last, machine-learned potential, ±0.4 kJ/mol)

### C=C[C@@H](Br)C[C@@H](C=C)C(C)=O

conformer: shape | relative energy (kJ/mol)
- 1: C1-C2-C3-Br4 117°; C2-C3-C5-C6 -179°; C3-C5-C6-C7 176°; C5-C6-C7-C8 102°; C5-C6-C9-C10 156° | 0.00
- 2: C1-C2-C3-Br4 -123°; C2-C3-C5-C6 -179°; C3-C5-C6-C7 -177°; C5-C6-C7-C8 -123°; C5-C6-C9-C10 154° | 0.04
- 3: C1-C2-C3-Br4 -122°; C2-C3-C5-C6 179°; C3-C5-C6-C7 176°; C5-C6-C7-C8 102°; C5-C6-C9-C10 157° | 3.12
- 4: C1-C2-C3-Br4 116°; C2-C3-C5-C6 61°; C3-C5-C6-C7 158°; C5-C6-C7-C8 103°; C5-C6-C9-C10 150° | 4.83
- 5: C1-C2-C3-Br4 -112°; C2-C3-C5-C6 71°; C3-C5-C6-C7 64°; C5-C6-C7-C8 -125°; C5-C6-C9-C10 155° | 7.61

### C=C[C@@H](Br)C[C@H](C=C)C(C)=O

- 1: C1-C2-C3-Br4 113°; C2-C3-C5-C6 177°; C3-C5-C6-C7 -62°; C5-C6-C7-C8 119°; C5-C6-C9-C10 -157° | 0.00
- 2: C1-C2-C3-Br4 117°; C2-C3-C5-C6 57°; C3-C5-C6-C7 178°; C5-C6-C7-C8 123°; C5-C6-C9-C10 -154° | 1.02
- 3: C1-C2-C3-Br4 -122°; C2-C3-C5-C6 176°; C3-C5-C6-C7 -61°; C5-C6-C7-C8 120°; C5-C6-C9-C10 -157° | 1.80
- 4: C1-C2-C3-Br4 116°; C2-C3-C5-C6 58°; C3-C5-C6-C7 -176°; C5-C6-C7-C8 -10°; C5-C6-C9-C10 -158° | 6.26
- 5: C1-C2-C3-Br4 122°; C2-C3-C5-C6 69°; C3-C5-C6-C7 -172°; C5-C6-C7-C8 126°; C5-C6-C9-C10 83° | 8.10

### C=C[C@@H](Br)C[C@@H](C=C)C1CC1

- 1: C1-C2-C3-Br4 -121°; C2-C3-C5-C6 175°; C3-C5-C6-C7 178°; C5-C6-C7-C8 -116°; C5-C6-C9-C10 92° | 0.00
- 2: C1-C2-C3-Br4 -121°; C2-C3-C5-C6 175°; C3-C5-C6-C7 177°; C5-C6-C7-C8 3°; C5-C6-C9-C10 160° | 1.15
- 3: C1-C2-C3-Br4 115°; C2-C3-C5-C6 61°; C3-C5-C6-C7 60°; C5-C6-C7-C8 120°; C5-C6-C9-C10 84° | 1.57
- 4: C1-C2-C3-Br4 115°; C2-C3-C5-C6 -179°; C3-C5-C6-C7 -177°; C5-C6-C7-C8 -118°; C5-C6-C9-C10 -150° | 2.95
- 5: C1-C2-C3-Br4 118°; C2-C3-C5-C6 -64°; C3-C5-C6-C7 71°; C5-C6-C7-C8 -131°; C5-C6-C9-C10 83° | 5.65

### C=C[C@@H](Br)C[C@H](C=C)C1CC1

- 1: C1-C2-C3-Br4 115°; C2-C3-C5-C6 175°; C3-C5-C6-C7 -62°; C5-C6-C7-C8 114°; C5-C6-C9-C10 -155° | 0.00
- 2: C1-C2-C3-Br4 110°; C2-C3-C5-C6 68°; C3-C5-C6-C7 -173°; C5-C6-C7-C8 117°; C5-C6-C9-C10 -165° | 4.07
- 3: C1-C2-C3-Br4 111°; C2-C3-C5-C6 68°; C3-C5-C6-C7 -169°; C5-C6-C7-C8 -122°; C5-C6-C9-C10 -92° | 4.56
- 4: C1-C2-C3-Br4 115°; C2-C3-C5-C6 176°; C3-C5-C6-C7 -60°; C5-C6-C7-C8 117°; C5-C6-C9-C10 84° | 4.82
- 5: C1-C2-C3-Br4 -122°; C2-C3-C5-C6 174°; C3-C5-C6-C7 -60°; C5-C6-C7-C8 117°; C5-C6-C9-C10 83° | 7.33

### C=C[C@@H](Br)C[C@@H](C=C)[S@](C)=O

- 1: C1-C2-C3-Br4 117°; C2-C3-C5-C6 176°; C3-C5-C6-C7 159°; C5-C6-C7-C8 -126°; C5-C6-S9-C10 161° | 0.00
- 2: C1-C2-C3-Br4 -114°; C2-C3-C5-C6 73°; C3-C5-C6-C7 80°; C5-C6-C7-C8 -123°; C5-C6-S9-C10 168° | 2.30
- 3: C1-C2-C3-Br4 -120°; C2-C3-C5-C6 176°; C3-C5-C6-C7 159°; C5-C6-C7-C8 -126°; C5-C6-S9-C10 161° | 3.26
- 4: C1-C2-C3-Br4 118°; C2-C3-C5-C6 65°; C3-C5-C6-C7 68°; C5-C6-C7-C8 -151°; C5-C6-S9-C10 -75° | 5.27
- 5: C1-C2-C3-Br4 116°; C2-C3-C5-C6 64°; C3-C5-C6-C7 59°; C5-C6-C7-C8 -125°; C5-C6-S9-C10 64° | 6.59

### C=C[C@@H](Br)C[C@H](C=C)[S@@](C)=O

- 1: C1-C2-C3-Br4 114°; C2-C3-C5-C6 178°; C3-C5-C6-C7 -62°; C5-C6-C7-C8 121°; C5-C6-S9-C10 -164° | 0.00
- 2: C1-C2-C3-Br4 -119°; C2-C3-C5-C6 178°; C3-C5-C6-C7 -59°; C5-C6-C7-C8 122°; C5-C6-S9-C10 -162° | 2.24
- 3: C1-C2-C3-Br4 123°; C2-C3-C5-C6 62°; C3-C5-C6-C7 -165°; C5-C6-C7-C8 126°; C5-C6-S9-C10 -168° | 2.54
- 4: C1-C2-C3-Br4 122°; C2-C3-C5-C6 63°; C3-C5-C6-C7 -162°; C5-C6-C7-C8 -30°; C5-C6-S9-C10 -175° | 5.34
- 5: C1-C2-C3-Br4 -122°; C2-C3-C5-C6 175°; C3-C5-C6-C7 -63°; C5-C6-C7-C8 118°; C5-C6-S9-C10 -72° | 6.15